Reaction enthalpies from bond strengths (calculated, isolated molecules, 298.15 K, bond dissociation enthalpies in kJ/mol, ±2 kJ/mol):

CC#CCB(C)C + ammonia (N) → CB(C)CN + propyne (C#CC): ΔH 64.8 kJ/mol
  broken: C-C in CC#CCB(C)C 497.8, N-H in ammonia (N) 448.6
  formed: C-N in CB(C)CN 323.5, C-H in propyne (C#CC) 558.1

COC1CCN(S)CC1 + hydrogen bromide (Br) → COC1CCN(Br)CC1 + hydrogen sulfide (S): ΔH 43.7 kJ/mol
  broken: N-S in COC1CCN(S)CC1 263.7, Br-H in hydrogen bromide (Br) 364.7
  formed: N-Br in COC1CCN(Br)CC1 204.2, S-H in hydrogen sulfide (S) 380.5